Isomers, calculated (isolated molecules, 298.15 K):

C10H19NO2 (±0.01 eV)

isomer	enthalpy above the lowest of these (eV)
C=C[C@@H](OC/C=C\CCO)N(C)C	0.000
C=C[C@@H](OC/C=C/CCO)N(C)C	0.027

C13H16 (±0.02 eV)

isomer	enthalpy above the lowest of these (eV)
C=C(/C=C/Cc1ccccc1)CC	0.000
Cc1ccc([C@@H]2C[C@H]2C2CC2)cc1	0.707

C15H18O (±0.011 eV)

isomer	enthalpy above the lowest of these (eV)
C=CC[C@@H](C=C)OC/C=C/c1ccccc1	0.000
C=CC[C@@H](C=C)OC/C=C\c1ccccc1	0.080

C12H9F3O2 (±0.03 eV)

isomer	enthalpy above the lowest of these (eV)
C=CC(=O)CC(=O)c1ccc(C(F)(F)F)cc1	0.000
C=C/C=C(\O)C(=O)c1ccc(C(F)(F)F)cc1	0.150
C=C/C=C(\C(=O)Oc1ccccc1)C(F)(F)F	0.343
C#CCOC(=O)Cc1ccc(C(F)(F)F)cc1	0.961
C=C/C=C(\Oc1ccccc1)C(=O)C(F)(F)F	1.142